# Effects of one substituent (computed, gas phase, 298.15 K, ±2 kJ/mol)

## Addition of hydrogen cyanide to the carbonyl group with C#N

{"substituent": "methoxy", "molecule": "COCC(=O)c1cccc(-c2ccccc2)c1", "product": "COCC(O)(C#N)c1cccc(-c2ccccc2)c1", "reaction_enthalpy_kj_per_mol": -48.9}
{"substituent": "dimethylamino", "molecule": "CN(C)CC(=O)c1cccc(-c2ccccc2)c1", "product": "CN(C)CC(O)(C#N)c1cccc(-c2ccccc2)c1", "reaction_enthalpy_kj_per_mol": -48.1}
{"substituent": "ethyl", "molecule": "CCCC(=O)c1cccc(-c2ccccc2)c1", "product": "CCCC(O)(C#N)c1cccc(-c2ccccc2)c1", "reaction_enthalpy_kj_per_mol": -37.6}
{"substituent": "hydroxymethyl", "molecule": "O=C(CCO)c1cccc(-c2ccccc2)c1", "product": "N#CC(O)(CCO)c1cccc(-c2ccccc2)c1", "reaction_enthalpy_kj_per_mol": -36.2}
{"substituent": "cyano", "molecule": "N#CCC(=O)c1cccc(-c2ccccc2)c1", "product": "N#CCC(O)(C#N)c1cccc(-c2ccccc2)c1", "reaction_enthalpy_kj_per_mol": -34.2}

## Proton affinity

{"substituent": "formyl", "molecule": "O=CCNC(=O)NCCO", "product": "O=CCNC(=[OH+])NCCO", "proton_affinity_kj_per_mol": 935.0}
{"substituent": "H", "molecule": "CNC(=O)NCCO", "product": "CNC(=[OH+])NCCO", "proton_affinity_kj_per_mol": 952.0}
{"substituent": "tert-butyl", "molecule": "CC(C)(C)CNC(=O)NCCO", "product": "CC(C)(C)CNC(=[OH+])NCCO", "proton_affinity_kj_per_mol": 955.5}
{"substituent": "phenyl", "molecule": "O=C(NCCO)NCc1ccccc1", "product": "OCCNC(=[OH+])NCc1ccccc1", "proton_affinity_kj_per_mol": 955.5}
{"substituent": "dimethylamino", "molecule": "CN(C)CNC(=O)NCCO", "product": "CN(C)CNC(=[OH+])NCCO", "proton_affinity_kj_per_mol": 966.8}

{"substituent": "cyano", "molecule": "N#Cc1cccc(C=O)n1", "product": "N#Cc1cccc(C=O)[nH+]1", "proton_affinity_kj_per_mol": 855.3}
{"substituent": "methylsulfonyl", "molecule": "CS(=O)(=O)c1cccc(C=O)n1", "product": "CS(=O)(=O)c1cccc(C=O)[nH+]1", "proton_affinity_kj_per_mol": 879.5}
{"substituent": "carbamoyl", "molecule": "NC(=O)c1cccc(C=O)n1", "product": "NC(=O)c1cccc(C=O)[nH+]1", "proton_affinity_kj_per_mol": 896.3}
{"substituent": "mercapto", "molecule": "O=Cc1cccc(S)n1", "product": "O=Cc1cccc(S)[nH+]1", "proton_affinity_kj_per_mol": 906.7}
{"substituent": "acetoxy", "molecule": "CC(=O)Oc1cccc(C=O)n1", "product": "CC(=O)Oc1cccc(C=O)[nH+]1", "proton_affinity_kj_per_mol": 923.4}